Conformers, computed (isolated molecules, atoms numbered as in the SMILES, hydrogens last, from a machine-learned potential, ±0.004 eV)

**C=C[C@@H]1CN[C@@H]2CC[C@@H](SC)[C@@H](S(C)(=O)=O)[C@H]12**

conformer,shape,relative energy (eV)
1,C1-C2-C3-C4 -123°; C8-C9-S10-C11 -111°; C9-C12-S13-C14 97°; N5 on C6 axial; S10 on C9 axial; S13 on C12 equatorial; C3 on C17 equatorial,0.000
2,C1-C2-C3-C4 -144°; C8-C9-S10-C11 -81°; C9-C12-S13-C14 84°,0.066
3,C1-C2-C3-C4 -10°; C8-C9-S10-C11 -164°; C9-C12-S13-C14 -80°; N5 on C6 equatorial; S10 on C9 equatorial; S13 on C12 axial; C3 on C17 axial,0.135
4,C1-C2-C3-C4 -121°; C8-C9-S10-C11 -68°; C9-C12-S13-C14 -23°; N5 on C6 axial; S10 on C9 axial; S13 on C12 equatorial; C3 on C17 equatorial,0.158
5,C1-C2-C3-C4 10°; C8-C9-S10-C11 -76°; C9-C12-S13-C14 -58°,0.161

**C=C[C@@H]1CN[C@H]2CC[C@@H](SC)[C@@H](S(C)(=O)=O)[C@@H]12**

conformer,shape,relative energy (eV)
1,C1-C2-C3-C4 -126°; C8-C9-S10-C11 -144°; C9-C12-S13-C14 -168°; N5 on C6 equatorial; S10 on C9 axial; S13 on C12 equatorial; C3 on C17 axial,0.000
2,C1-C2-C3-C4 -104°; C8-C9-S10-C11 -84°; C9-C12-S13-C14 72°; N5 on C6 equatorial; S10 on C9 axial; S13 on C12 equatorial; C3 on C17 axial,0.050
3,C1-C2-C3-C4 122°; C8-C9-S10-C11 -84°; C9-C12-S13-C14 78°; N5 on C6 equatorial; S10 on C9 axial; S13 on C12 equatorial; C3 on C17 axial,0.060
4,C1-C2-C3-C4 -129°; C8-C9-S10-C11 -71°; C9-C12-S13-C14 -166°; N5 on C6 equatorial; S10 on C9 axial; S13 on C12 equatorial; C3 on C17 axial,0.067
5,C1-C2-C3-C4 33°; C8-C9-S10-C11 -77°; C9-C12-S13-C14 -163°; N5 on C6 equatorial; S10 on C9 axial; S13 on C12 equatorial; C3 on C17 axial,0.112

**C=C[C@@H]1CN[C@H]2CC[C@@H](SC)[C@@H](S(C)(=O)=O)[C@H]12**

conformer,shape,relative energy (eV)
1,C1-C2-C3-C4 10°; C8-C9-S10-C11 -121°; C9-C12-S13-C14 87°; N5 on C6 equatorial; S10 on C9 axial; S13 on C12 equatorial; C3 on C17 equatorial,0.000
2,C1-C2-C3-C4 16°; C8-C9-S10-C11 -119°; C9-C12-S13-C14 88°; N5 on C6 equatorial; S10 on C9 axial; S13 on C12 equatorial; C3 on C17 equatorial,0.005
3,C1-C2-C3-C4 11°; C8-C9-S10-C11 -60°; C9-C12-S13-C14 -37°; N5 on C6 equatorial; S10 on C9 axial; S13 on C12 equatorial; C3 on C17 equatorial,0.102
4,C1-C2-C3-C4 -131°; C8-C9-S10-C11 -59°; C9-C12-S13-C14 -39°; N5 on C6 equatorial; S10 on C9 axial; S13 on C12 equatorial; C3 on C17 equatorial,0.167

**C=C[C@@H]1CN[C@@H]2CCC[C@@]3(C(N)=O)CCCN[C@]23C1**

conformer,shape,relative energy (eV)
1,C1-C2-C3-C4 5°; C9-C10-C11-N12 -131°; C10-C11-N12-H34 -9°; hydrogen bond N12-H···N17 1.87 Å,0.000
2,C1-C2-C3-C4 -145°; C9-C10-C11-N12 -129°; C10-C11-N12-H34 -173°; hydrogen bond N12-H···N17 1.88 Å,0.033
3,C1-C2-C3-C4 124°; C9-C10-C11-N12 -130°; C10-C11-N12-H34 -174°; hydrogen bond N12-H···N17 1.89 Å,0.169
4,C1-C2-C3-C4 131°; C9-C10-C11-N12 -130°; C10-C11-N12-H34 -10°; hydrogen bond N12-H···N17 1.90 Å,0.209
5,C1-C2-C3-C4 3°; C9-C10-C11-N12 61°; C10-C11-N12-H34 -5°; hydrogen bond N17-H···O13 1.97 Å,0.227

**C=C[C@@H]1CN[C@@H]2CCC[C@]3(C(N)=O)CCCN[C@]23C1**

conformer,shape,relative energy (eV)
1,C1-C2-C3-C4 -151°; C9-C10-C11-N12 -107°; C10-C11-N12-H34 -6°; C2 on C3 axial; C7 on C6 equatorial; N17 on C18 axial; C10 on C18 equatorial; N5 on C6 equatorial; C11 on C10 axial; C14 on C10 equatorial; N17 on C18 axial; C19 on C18 equatorial; C9 on C10 axial; C11 on C10 equatorial; C19 on C18 axial; C6 on C18 equatorial,0.000
2,C1-C2-C3-C4 -126°; C9-C10-C11-N12 -109°; C10-C11-N12-H34 -6°; C2 on C3 axial; C7 on C6 equatorial; N17 on C18 axial; C10 on C18 equatorial; N5 on C6 equatorial; C11 on C10 axial; C14 on C10 equatorial; N17 on C18 axial; C19 on C18 equatorial; C9 on C10 axial; C11 on C10 equatorial; C19 on C18 axial; C6 on C18 equatorial,0.068
3,C1-C2-C3-C4 -1°; C9-C10-C11-N12 8°; C10-C11-N12-H34 -170°; C2 on C3 axial; C7 on C6 equatorial; N17 on C18 axial; C10 on C18 equatorial; N5 on C6 equatorial; C11 on C10 axial; C14 on C10 equatorial; N17 on C18 axial; C19 on C18 equatorial; C9 on C10 axial; C11 on C10 equatorial; C19 on C18 axial; C6 on C18 equatorial,0.083

**C=C[C@@H]1CN[C@H]2CCC[C@@]3(C(N)=O)CCCN[C@@]23C1**

conformer,shape,relative energy (eV)
1,C1-C2-C3-C4 121°; C9-C10-C11-N12 106°; C10-C11-N12-H34 0°; C2 on C3 equatorial; C7 on C6 equatorial; N17 on C18 axial; C10 on C18 equatorial; N5 on C6 equatorial; C11 on C10 axial; C14 on C10 equatorial; N17 on C18 axial; C19 on C18 equatorial; C9 on C10 axial; C11 on C10 equatorial; C19 on C18 axial; C6 on C18 equatorial; hydrogen bond N17-H···N5 2.24 Å,0.000
2,C1-C2-C3-C4 -1°; C9-C10-C11-N12 105°; C10-C11-N12-H34 -176°; C2 on C3 equatorial; C7 on C6 equatorial; N17 on C18 axial; C10 on C18 equatorial; N5 on C6 equatorial; C11 on C10 axial; C14 on C10 equatorial; N17 on C18 axial; C19 on C18 equatorial; C9 on C10 axial; C11 on C10 equatorial; C19 on C18 axial; C6 on C18 equatorial; hydrogen bond N17-H···N5 2.23 Å,0.012
3,C1-C2-C3-C4 -118°; C9-C10-C11-N12 106°; C10-C11-N12-H34 180°; C2 on C3 equatorial; C7 on C6 equatorial; N17 on C18 axial; C10 on C18 equatorial; N5 on C6 equatorial; C11 on C10 axial; C14 on C10 equatorial; N17 on C18 axial; C19 on C18 equatorial; C9 on C10 axial; C11 on C10 equatorial; C19 on C18 axial; C6 on C18 equatorial,0.066
4,C1-C2-C3-C4 119°; C9-C10-C11-N12 109°; C10-C11-N12-H34 -178°; C2 on C3 equatorial; C7 on C6 equatorial; N17 on C18 axial; C10 on C18 equatorial; N5 on C6 equatorial; C11 on C10 axial; C14 on C10 equatorial; N17 on C18 axial; C19 on C18 equatorial; C9 on C10 axial; C11 on C10 equatorial; C19 on C18 axial; C6 on C18 equatorial,0.085